Bonds broken and formed, calculated (isolated molecules, 298.15 K, bond dissociation enthalpies in kcal/mol, from a machine-learned potential, ±0.6 kcal/mol)

NCCC(CO)CC(=O)O + CCl (chloromethane) → CCCN + O=C(O)CC(Cl)CO; broken C-C in NCCC(CO)CC(=O)O 90.3, C-Cl in CCl (chloromethane) 83.6; formed C-C in CCCN 89.7, C-Cl in O=C(O)CC(Cl)CO 83.8; ΔH 173.9 - 173.5 = 0.4 kcal/mol

NCCC(CO)Oc1ccccc1 + Cl (hydrogen chloride) → NCCC(CO)Oc1ccccc1Cl + [H][H] (hydrogen); broken C-H in NCCC(CO)Oc1ccccc1 114.5, Cl-H in Cl (hydrogen chloride) 103.0; formed C-Cl in NCCC(CO)Oc1ccccc1Cl 97.4, H-H in [H][H] (hydrogen) 104.1; ΔH 217.5 - 201.5 = 16.0 kcal/mol